Calculated isomers (gas phase, 298.15 K)

C5H8N2O6 (±0.6 kcal/mol):

isomer,relative enthalpy (kcal/mol)
CC(=O)NCOC(=O)[C@@H](O)[N+](=O)[O-],0.0
CC(=O)OCOC(=O)[C@@H](N)[N+](=O)[O-],1.9
COC(=O)[C@@H](N)C(=O)OC[N+](=O)[O-],10.4
COC(=O)COC(=O)[C@@H](N)[N+](=O)[O-],8.7
CC(=O)O[C@@H](N)C(=O)OC[N+](=O)[O-],2.7
CC(=O)N[C@@H](O)C(=O)OC[N+](=O)[O-],0.3

C16H27N3OS (±0.3 kcal/mol):

isomer,relative enthalpy (kcal/mol)
C[C@@H]1CCC[C@@H]2O[C@@H](CCCc3nnsn3)CC[C@@H]2CC1,4.2
C[C@@H]1CCC[C@@H]2O[C@H](CCCc3nnsn3)CC[C@H]2CC1,0.0
C[C@@H]1CCC[C@@H]2O[C@@H](CCCc3nnsn3)CC[C@H]2CC1,4.6
C[C@@H]1CCC[C@@H]2O[C@H](CCCc3nnsn3)CC[C@@H]2CC1,0.9

C11H11ClO (±0.2 kcal/mol):

isomer,relative enthalpy (kcal/mol)
C=C[C@@H](O)/C=C\c1ccc(Cl)cc1,1.9
C=C[C@@H](O)/C=C/c1ccc(Cl)cc1,0.0